## Vibrations (computed, gas phase, harmonic)

### C[Si](C)(C)O[C@H]([C@H]1CCCCNC1)n1cnnn1, C11H23N5OSi

Frequencies (harmonic, cm-1): 17, 34, 41, 46, 58, 73, 104, 141, 150, 165, 168, 180, 184, 198, 214, 238, 265, 270, 285, 315, 316, 361, 377, 449, 470, 497, 521, 601, 637, 676, 689, 696, 705, 731, 759, 766, 777, 788, 806, 810, 846, 868, 872, 873, 876, 883, 910, 946, 975, 984, 992, 1049, 1055, 1061, 1103, 1115, 1129, 1157, 1170, 1181, 1196, 1200, 1232, 1245, 1275, 1283, 1294, 1296, 1296, 1298, 1302, 1342, 1352, 1369, 1382, 1390, 1395, 1402, 1417, 1432, 1454, 1458, 1459, 1465, 1468, 1469, 1477, 1480, 1484, 1496, 1499, 1506, 1514, 1516, 2942, 2992, 3024, 3025, 3026, 3026, 3027, 3033, 3034, 3051, 3072, 3075, 3082, 3084, 3096, 3107, 3109, 3112, 3113, 3116, 3122, 3297, 3562
Zero-point energy: 220.0 kcal/mol
Entropy at 298.15 K (vibrations below 60 cm^-1 counted as 60): 610.3 J/(mol K)
Rotational constants (GHz): 0.463, 0.305, 0.217

### COC(=O)c1cc(OC(=O)[C@]23CNC[C@H]2C[C@H](N)C[C@@H]3C)no1, C15H21N3O5

Frequencies (harmonic, cm-1): 17, 24, 34, 63, 67, 102, 109, 130, 132, 151, 154, 164, 190, 202, 219, 237, 254, 272, 307, 315, 338, 363, 372, 381, 392, 435, 441, 441, 468, 483, 517, 525, 593, 615, 673, 680, 709, 736, 759, 781, 815, 822, 839, 851, 864, 880, 899, 906, 936, 944, 964, 966, 972, 985, 1011, 1025, 1034, 1045, 1053, 1061, 1081, 1108, 1117, 1119, 1127, 1138, 1154, 1167, 1179, 1186, 1204, 1219, 1233, 1265, 1270, 1292, 1315, 1329, 1333, 1336, 1343, 1364, 1374, 1383, 1389, 1396, 1406, 1412, 1418, 1469, 1478, 1479, 1488, 1494, 1498, 1498, 1505, 1507, 1509, 1520, 1528, 1654, 1657, 1788, 1820, 2992, 3002, 3020, 3031, 3040, 3042, 3046, 3067, 3069, 3087, 3098, 3106, 3115, 3119, 3143, 3153, 3189, 3309, 3483, 3510, 3570
Zero-point energy: 229.4 kcal/mol
Entropy at 298.15 K (vibrations below 60 cm^-1 counted as 60): 633.1 J/(mol K)
Rotational constants (GHz): 0.542, 0.133, 0.123

### COC(=O)c1cc(OC(=O)[C@]23CNC[C@H]2C[C@@H](N)C[C@H]3C)no1, C15H21N3O5

Frequencies (harmonic, cm-1): 12, 23, 34, 51, 65, 83, 93, 110, 124, 145, 155, 165, 178, 188, 217, 233, 240, 246, 288, 305, 313, 327, 365, 383, 388, 410, 428, 453, 467, 499, 514, 544, 581, 616, 637, 673, 682, 739, 770, 780, 814, 822, 831, 846, 855, 887, 900, 916, 926, 933, 964, 968, 975, 994, 1005, 1026, 1029, 1056, 1064, 1067, 1090, 1104, 1118, 1132, 1140, 1148, 1162, 1178, 1186, 1209, 1218, 1220, 1241, 1258, 1266, 1272, 1286, 1303, 1322, 1331, 1336, 1344, 1376, 1381, 1391, 1402, 1418, 1423, 1432, 1454, 1466, 1478, 1491, 1498, 1499, 1502, 1506, 1511, 1520, 1523, 1532, 1654, 1656, 1790, 1811, 2942, 2995, 3025, 3029, 3031, 3044, 3052, 3068, 3070, 3071, 3075, 3087, 3105, 3113, 3116, 3156, 3191, 3312, 3493, 3579, 3580
Zero-point energy: 228.9 kcal/mol
Entropy at 298.15 K (vibrations below 60 cm^-1 counted as 60): 644.5 J/(mol K)
Rotational constants (GHz): 0.640, 0.111, 0.106